Conformers of COC(=O)[C@H](N)C(=O)OCO, calculated (gas phase, atoms numbered as in the SMILES, hydrogens last, ±0.4 kJ/mol):

conformer,shape,ΔE (kJ/mol)
1,C1-O2-C3-O4 0°; O2-C3-C5-N6 170°; C3-C5-N6-H16 -76°; C3-C5-C7-O8 81°; C5-C7-O9-C10 179°; hydrogen bond O11-H···O8 2.22 Å,0.0
2,C1-O2-C3-O4 1°; O2-C3-C5-N6 61°; C3-C5-N6-H16 -66°; C3-C5-C7-O8 131°; C5-C7-O9-C10 179°; hydrogen bond O11-H···O8 2.24 Å,3.5
3,C1-O2-C3-O4 4°; O2-C3-C5-N6 -149°; C3-C5-N6-H16 -164°; C3-C5-C7-O8 -9°; C5-C7-O9-C10 -179°; hydrogen bond O11-H···O8 2.24 Å,4.2
4,C1-O2-C3-O4 4°; O2-C3-C5-N6 -141°; C3-C5-N6-H16 -165°; C3-C5-C7-O8 -27°; C5-C7-O9-C10 180°; hydrogen bond O11-H···O8 2.24 Å,4.5